Electron affinities of radicals (calculated, gas phase, 298.15 K, ±1.9 kJ/mol)

radical	anion	electron affinity (kJ/mol)
[NH]Cc1cc[nH]c1Cl	[NH-]Cc1cc[nH]c1Cl	80
NCC1=C(Cl)[N]C=C1	NCc1cc[n-]c1Cl	243